## Calculated bond dissociation enthalpy by substituent (isolated molecules, 298.15 K, machine-learned potential, ±0.02 eV)

substituent	molecule	product	bond dissociation enthalpy (eV)
phenyl	CC(CCO)Cc1ccccc1	CC([CH]c1ccccc1)CCO + [H]	3.785
bromo	CC(CBr)CCO	CC([CH]Br)CCO + [H]	4.278
acetoxy	CC(=O)OCC(C)CCO	CC(=O)O[CH]C(C)CCO + [H]	4.278
aminomethyl	CC(CCN)CCO	CC([CH]CN)CCO + [H]	4.373
H	CC(C)CCO	[CH2]C(C)CCO + [H]	4.391

substituent	molecule	product	bond dissociation enthalpy (eV)
formyl	NCS(=O)(=O)NCC=O	N[CH]S(=O)(=O)NCC=O + [H]	3.909
hydroxymethyl	NCS(=O)(=O)NCCO	N[CH]S(=O)(=O)NCCO + [H]	3.955
trifluoromethyl	NCS(=O)(=O)NCC(F)(F)F	N[CH]S(=O)(=O)NCC(F)(F)F + [H]	3.967
carboxy	NCS(=O)(=O)NCC(=O)O	N[CH]S(=O)(=O)NCC(=O)O + [H]	3.991
dimethylamino	CN(C)CNS(=O)(=O)CN	CN(C)CNS(=O)(=O)[CH]N + [H]	4.050

substituent	molecule	product	bond dissociation enthalpy (eV)
dimethylamino	C=Cc1cc2cccc(N(C)C)c2[nH]1	C=CC1=Cc2cccc(N(C)C)c2[N]1 + [H]	3.838
cyclopropyl	C=Cc1cc2cccc(C3CC3)c2[nH]1	C=CC1=Cc2cccc(C3CC3)c2[N]1 + [H]	3.929
methylthio	C=Cc1cc2cccc(SC)c2[nH]1	C=CC1=Cc2cccc(SC)c2[N]1 + [H]	3.992
benzyl	C=Cc1cc2cccc(Cc3ccccc3)c2[nH]1	C=CC1=Cc2cccc(Cc3ccccc3)c2[N]1 + [H]	3.995
chloro	C=Cc1cc2cccc(Cl)c2[nH]1	C=CC1=Cc2cccc(Cl)c2[N]1 + [H]	4.070